Conformers (calculated, isolated molecules, atoms numbered as in the SMILES, hydrogens last, ±0.1 kcal/mol)

Nc1cccc(C(=O)O)n1:

conformer: shape, energy above the lowest (kcal/mol)
- 1: H11-N1-C2-C3 164°; C5-C6-C7-O8 0°; C6-C7-O9-H16 0°; hydrogen bond O9-H···N10 1.97 Å, 0.00
- 2: H11-N1-C2-C3 -28°; C5-C6-C7-O8 0°; C6-C7-O9-H16 -180°, 3.47
- 3: H11-N1-C2-C3 -28°; C5-C6-C7-O8 178°; C6-C7-O9-H16 180°, 4.45

Nc1cccc(C2CC2)n1:

- 1: H11-N1-C2-C3 -29°; C5-C6-C7-C8 36°, 0.00
- 2: H11-N1-C2-C3 164°; C5-C6-C7-C8 136°, 1.93
- 3: H11-N1-C2-C3 -164°; C5-C6-C7-C8 64°, 2.00